Conformers (calculated, gas phase, atoms numbered as in the SMILES, hydrogens last, machine-learned potential, ±0.1 kcal/mol)

**O=C(N[C@H]1C[C@H]2CCCC[C@H]2CCCN1)C1CCC1**

conformer: shape | relative energy (kcal/mol)
- 1: O1-C2-N3-C4 -5°; C2-N3-C4-C5 175°; O1-C2-C16-C17 -20°; C5 on C6 equatorial; C12 on C11 axial; hydrogen bond N15-H···O1 2.29 Å | 0.00
- 2: O1-C2-N3-C4 -3°; C2-N3-C4-C5 170°; O1-C2-C16-C17 59°; C5 on C6 axial; C12 on C11 equatorial | 0.21
- 3: O1-C2-N3-C4 -2°; C2-N3-C4-C5 170°; O1-C2-C16-C17 126°; C5 on C6 axial; C12 on C11 equatorial | 0.93
- 4: O1-C2-N3-C4 -4°; C2-N3-C4-C5 168°; O1-C2-C16-C17 -55°; C5 on C6 axial; C12 on C11 equatorial | 1.28
- 5: O1-C2-N3-C4 7°; C2-N3-C4-C5 69°; O1-C2-C16-C17 -78°; C5 on C6 equatorial; C12 on C11 axial | 4.86

**O=C(N[C@H]1C[C@H]2CCCC[C@@H]2CCCN1)C1CCC1**

- 1: O1-C2-N3-C4 -5°; C2-N3-C4-C5 168°; O1-C2-C16-C17 -146°; C5 on C6 equatorial; C12 on C11 equatorial | 0.00
- 2: O1-C2-N3-C4 -2°; C2-N3-C4-C5 166°; O1-C2-C16-C17 -127°; C5 on C6 equatorial; C12 on C11 equatorial | 0.04
- 3: O1-C2-N3-C4 0°; C2-N3-C4-C5 166°; O1-C2-C16-C17 -37°; C5 on C6 equatorial; C12 on C11 equatorial | 2.60
- 4: O1-C2-N3-C4 -9°; C2-N3-C4-C5 69°; O1-C2-C16-C17 -77°; C5 on C6 equatorial; C12 on C11 equatorial | 3.49
- 5: O1-C2-N3-C4 4°; C2-N3-C4-C5 -62°; O1-C2-C16-C17 -22°; C5 on C6 equatorial; C12 on C11 equatorial | 3.56

**O=C(N[C@H]1C[C@@H]2CCCC[C@@H]2CCCN1)C1CCC1**

- 1: O1-C2-N3-C4 -5°; C2-N3-C4-C5 167°; O1-C2-C16-C17 -52°; C5 on C6 equatorial; C12 on C11 axial | 0.00
- 2: O1-C2-N3-C4 6°; C2-N3-C4-C5 73°; O1-C2-C16-C17 -68°; C5 on C6 equatorial; C12 on C11 axial | 0.46
- 3: O1-C2-N3-C4 10°; C2-N3-C4-C5 72°; O1-C2-C16-C17 25°; C5 on C6 equatorial; C12 on C11 axial | 0.52
- 4: O1-C2-N3-C4 5°; C2-N3-C4-C5 74°; O1-C2-C16-C17 -38°; C5 on C6 equatorial; C12 on C11 axial | 1.17
- 5: O1-C2-N3-C4 7°; C2-N3-C4-C5 75°; O1-C2-C16-C17 -144°; C5 on C6 equatorial; C12 on C11 axial | 2.31